## Vibrations, computed (gas phase, harmonic)

### C[Si](C)(C)[C@@H]1C[C@@H]1/C=C/Cl, C8H15ClSi

Harmonic vibrations (cm^-1): 8, 42, 108, 122, 143, 158, 161, 166, 176, 193, 215, 229, 255, 318, 368, 425, 484, 578, 660, 678, 699, 704, 766, 770, 804, 813, 855, 859, 864, 870, 886, 919, 960, 980, 1047, 1072, 1125, 1182, 1227, 1251, 1288, 1289, 1296, 1314, 1325, 1402, 1459, 1461, 1462, 1470, 1474, 1478, 1497, 1678, 3025, 3026, 3029, 3105, 3108, 3110, 3110, 3111, 3115, 3119, 3134, 3160, 3184, 3212, 3225
Zero-point energy: 129.8 kcal/mol
Entropy at 298.15 K (vibrations below 60 cm^-1 counted as 60): 488.9 J/(mol K)
Rotational constants (GHz): 1.564, 0.469, 0.419

### C[Si](C)(C)[C@@H]1C[C@@H]1/C=C\Cl, C8H15ClSi

Harmonic vibrations (cm^-1): 16, 24, 90, 130, 153, 156, 162, 171, 172, 202, 216, 227, 271, 333, 383, 531, 580, 591, 660, 676, 698, 703, 730, 747, 767, 777, 848, 858, 863, 867, 886, 914, 944, 977, 1040, 1073, 1129, 1159, 1217, 1259, 1288, 1288, 1295, 1324, 1332, 1416, 1458, 1461, 1461, 1470, 1473, 1478, 1498, 1678, 3026, 3026, 3028, 3105, 3108, 3110, 3111, 3112, 3119, 3119, 3133, 3170, 3189, 3226, 3231
Zero-point energy: 130.0 kcal/mol
Entropy at 298.15 K (vibrations below 60 cm^-1 counted as 60): 485.8 J/(mol K)
Rotational constants (GHz): 1.701, 0.472, 0.445